Bond dissociation enthalpies, calculated (isolated molecules, 298.15 K, from a machine-learned potential, ±2 kJ/mol):

**ClC1CCCSCC(Cl)C1**

bond	radicals formed	bond dissociation enthalpy (kJ/mol)
C-Cl	[Cl] (chlorine atom) + ClC1C[CH]CCCSC1	334.0
C-Cl	ClC1C[CH]CSCCC1 + [Cl] (chlorine atom)	341.4
C-H	Cl[C]1CCCSCC(Cl)C1 + [H] (hydrogen atom)	382.2
C-H	ClC1[CH]CCSCC(Cl)C1 + [H] (hydrogen atom)	399.0
C-H	ClC1C[CH]CSCC(Cl)C1 + [H] (hydrogen atom)	392.2
C-H	ClC1CC[CH]SCC(Cl)C1 + [H] (hydrogen atom)	381.4
C-H	ClC1[CH]SCCCC(Cl)C1 + [H] (hydrogen atom)	385.8
C-H	Cl[C]1CSCCCC(Cl)C1 + [H] (hydrogen atom)	387.4
C-H	ClC1[CH]C(Cl)CSCCC1 + [H] (hydrogen atom)	393.3

**ClC1CCSCNC1Cl**

bond	radicals formed	bond dissociation enthalpy (kJ/mol)
C-Cl	[Cl] (chlorine atom) + ClC1[CH]CCSCN1	337.7
C-Cl	ClC1[CH]NCSCC1 + [Cl] (chlorine atom)	311.4
C-H	Cl[C]1CCSCNC1Cl + [H] (hydrogen atom)	395.1
C-H	ClC1[CH]CSCNC1Cl + [H] (hydrogen atom)	410.3
C-H	ClC1C[CH]SCNC1Cl + [H] (hydrogen atom)	386.5
C-H	ClC1CCS[CH]NC1Cl + [H] (hydrogen atom)	376.2
N-H	ClC1CCSC[N]C1Cl + [H] (hydrogen atom)	409.1
C-H	Cl[C]1NCSCCC1Cl + [H] (hydrogen atom)	386.7

**ClC1CNC(C#Cn2ccnn2)C1**

bond	radicals formed	bond dissociation enthalpy (kJ/mol)
C-Cl	[Cl] (chlorine atom) + C(#Cn1ccnn1)C1C[CH]CN1	347.6
C-C	ClC1C[CH]NC1 + [C]#Cn1ccnn1	473.8
C-N	[C]#CC1CC(Cl)CN1 + C1=CN=N[N]1	502.0
C-H	Cl[C]1CNC(C#Cn2ccnn2)C1 + [H] (hydrogen atom)	402.5
C-H	ClC1[CH]NC(C#Cn2ccnn2)C1 + [H] (hydrogen atom)	366.8
N-H	ClC1C[N]C(C#Cn2ccnn2)C1 + [H] (hydrogen atom)	392.6
C-H	ClC1CN[C](C#Cn2ccnn2)C1 + [H] (hydrogen atom)	330.1
C-H	ClC1CNC(C#Cn2[c]cnn2)C1 + [H] (hydrogen atom)	512.2
C-H	ClC1CNC(C#Cn2c[c]nn2)C1 + [H] (hydrogen atom)	501.9
C-H	ClC1[CH]C(C#Cn2ccnn2)NC1 + [H] (hydrogen atom)	411.9

**ClC1CNCCNC1**

bond	radicals formed	bond dissociation enthalpy (kJ/mol)
C-Cl	[Cl] (chlorine atom) + [CH]1CNCCNC1	350.2
C-H	Cl[C]1CNCCNC1 + [H] (hydrogen atom)	396.6
C-H	ClC1[CH]NCCNC1 + [H] (hydrogen atom)	360.1
N-H	ClC1C[N]CCNC1 + [H] (hydrogen atom)	400.1
C-H	ClC1CN[CH]CNC1 + [H] (hydrogen atom)	376.9

**ClC1NC2CCCC12**

bond	radicals formed	bond dissociation enthalpy (kJ/mol)
C-Cl	[Cl] (chlorine atom) + [CH]1NC2CCCC12	350.2
C-H	Cl[C]1NC2CCCC12 + [H] (hydrogen atom)	389.3
N-H	ClC1[N]C2CCCC12 + [H] (hydrogen atom)	408.1
C-H	ClC1N[C]2CCCC21 + [H] (hydrogen atom)	420.1
C-H	ClC1NC2[CH]CCC12 + [H] (hydrogen atom)	417.5
C-H	ClC1NC2C[CH]CC12 + [H] (hydrogen atom)	419.0
C-H	ClC1NC2CC[CH]C12 + [H] (hydrogen atom)	412.5
C-H	ClC1NC2CCC[C]12 + [H] (hydrogen atom)	437.1